Calculated conformers of CC(C)(C)C[Si](C)(C)c1nnon1 (isolated molecules, atoms numbered as in the SMILES, hydrogens last, machine-learned potential, ±0.1 kcal/mol)

conformer,shape,energy above the lowest (kcal/mol)
1,C1-C2-C5-Si6 169°; C2-C5-Si6-C7 46°; C5-Si6-C9-N10 109°,0.00
2,C1-C2-C5-Si6 73°; C2-C5-Si6-C7 -52°; C5-Si6-C9-N10 -172°,0.27
3,C1-C2-C5-Si6 -74°; C2-C5-Si6-C7 -80°; C5-Si6-C9-N10 58°,0.39